**Isomers (computed, isolated molecules, 298.15 K, machine-learned potential, ±0.012 eV)**

C10H17FO:

| isomer | ΔH relative to the lowest isomer listed (eV) |
| --- | --- |
| OC[C@H]1C[C@@H](C2CC2)CC[C@@H]1F | 0.000 |
| OC[C@H]1C[C@@H](C2CC2)CC[C@H]1F | 0.023 |
| OC[C@H]1C[C@H](C2CC2)CC[C@H]1F | 0.080 |
| OC[C@H]1C[C@H](C2CC2)CC[C@@H]1F | 0.107 |

C17H24N2O3:

| isomer | ΔH relative to the lowest isomer listed (eV) |
| --- | --- |
| CC(C)[C@]1(C#N)CC[C@@](OC(=O)c2ccno2)(C(C)(C)C)C1 | 0.000 |
| CC(C)[C@]1(C#N)CC[C@](OC(=O)c2ccno2)(C(C)(C)C)C1 | 0.078 |

C6H10O2:

| isomer | ΔH relative to the lowest isomer listed (eV) |
| --- | --- |
| C=C(C)C/C(O)=C/O | 0.000 |
| CCO[C@H]1C[C@@H]1C=O | 0.498 |

C12H12ClN:

| isomer | ΔH relative to the lowest isomer listed (eV) |
| --- | --- |
| N#Cc1ccc([C@H]2CC[C@@H]2CCl)cc1 | 0.000 |
| N#Cc1ccc([C@H]2CC[C@H]2CCl)cc1 | 0.055 |